Bonds broken and formed, computed (isolated molecules, 298.15 K, bond dissociation enthalpies in kcal/mol, from a machine-learned potential, ±0.6 kcal/mol):

CC(C)c1cnc(C2CC2)nc1 + hydrogen chloride, Cl -> CC(Cl)c1cnc(C2CC2)nc1 + methane, C
Broken: C-C in CC(C)c1cnc(C2CC2)nc1 76.9, Cl-H in hydrogen chloride, Cl 103.0
Formed: C-Cl in CC(Cl)c1cnc(C2CC2)nc1 71.9, C-H in methane, C 104.7
ΔH = 179.9 - 176.6 = 3.3 kcal/mol

CN(C)c1cc2ccc(C3CC3)cc2o1 + bromine, BrBr -> CN(C)c1cc2ccc(Br)cc2o1 + bromocyclopropane, BrC1CC1
Broken: C-C in CN(C)c1cc2ccc(C3CC3)cc2o1 112.5, Br-Br in bromine, BrBr 46.0
Formed: C-Br in CN(C)c1cc2ccc(Br)cc2o1 82.4, C-Br in bromocyclopropane, BrC1CC1 77.5
ΔH = 158.5 - 159.9 = -1.4 kcal/mol

CP(C)C1C(=O)NC1S + chloromethane, CCl -> methane, C + CP(C)C1C(=O)NC1(S)Cl
Broken: H-C in CP(C)C1C(=O)NC1S 94.1, C-Cl in chloromethane, CCl 83.6
Formed: H-C in methane, C 104.7, C-Cl in CP(C)C1C(=O)NC1(S)Cl 77.4
ΔH = 177.7 - 182.1 = -4.4 kcal/mol

O=Cc1nc2ccc(Br)cc2[nH]1 + hydrogen fluoride, F -> O=CF + Brc1ccc2nc[nH]c2c1
Broken: C-C in O=Cc1nc2ccc(Br)cc2[nH]1 103.7, F-H in hydrogen fluoride, F 136.3
Formed: C-F in O=CF 120.5, C-H in Brc1ccc2nc[nH]c2c1 116.0
ΔH = 240.0 - 236.5 = 3.5 kcal/mol